**Calculated conformers of C=CCC(=N)OCOC(C)=O (isolated molecules, atoms numbered as in the SMILES, hydrogens last, machine-learned potential, ±0.4 kJ/mol)**

{"conformer": "1", "shape": "C1-C2-C3-C4 112°; C2-C3-C4-N5 -14°; C3-C4-O6-C7 180°; C4-O6-C7-O8 82°; O6-C7-O8-C9 82°", "energy_above_the_lowest_kj_per_mol": 0.00}
{"conformer": "2", "shape": "C1-C2-C3-C4 -110°; C2-C3-C4-N5 16°; C3-C4-O6-C7 -175°; C4-O6-C7-O8 81°; O6-C7-O8-C9 82°", "energy_above_the_lowest_kj_per_mol": 0.03}
{"conformer": "3", "shape": "C1-C2-C3-C4 -113°; C2-C3-C4-N5 16°; C3-C4-O6-C7 179°; C4-O6-C7-O8 -179°; O6-C7-O8-C9 81°", "energy_above_the_lowest_kj_per_mol": 0.59}
{"conformer": "4", "shape": "C1-C2-C3-C4 120°; C2-C3-C4-N5 114°; C3-C4-O6-C7 175°; C4-O6-C7-O8 -174°; O6-C7-O8-C9 81°", "energy_above_the_lowest_kj_per_mol": 6.43}